Reaction thermochemistry, computed (isolated molecules, 298.15 K, machine-learned potential, ±3 kJ/mol)

{"reaction": "N#CN1CC(N)CC1=O + ClCl ⇌ N#CN1CC(N)C(Cl)C1=O + Cl", "heat_of_reaction_kj_per_mol": -111, "delta_g_kj_per_mol": -108}
{"reaction": "C=COC(C=C[Si](C)(C)C)C(C)C + Br ⇌ CC(Br)OC(C=C[Si](C)(C)C)C(C)C", "heat_of_reaction_kj_per_mol": -87, "delta_g_kj_per_mol": -42}
{"reaction": "N#CCNC(=O)CC#N + O ⇌ N#CCNC(=O)CC(N)=O", "heat_of_reaction_kj_per_mol": -91, "delta_g_kj_per_mol": -42}